# Calculated conformers (gas phase, atoms numbered as in the SMILES, hydrogens last, machine-learned potential, ±0.4 kJ/mol)

## C[S@](=O)C[C@H](CC=O)c1ccncc1

conformer	shape	energy above the lowest (kJ/mol)
1	C1-S2-C4-C5 178°; S2-C4-C5-C6 -76°; C4-C5-C6-C7 165°; C5-C6-C7-O8 -10°; C4-C5-C9-C10 53°	0.0
2	C1-S2-C4-C5 179°; S2-C4-C5-C6 26°; C4-C5-C6-C7 63°; C5-C6-C7-O8 6°; C4-C5-C9-C10 -132°	1.0
3	C1-S2-C4-C5 165°; S2-C4-C5-C6 -172°; C4-C5-C6-C7 66°; C5-C6-C7-O8 -115°; C4-C5-C9-C10 -106°	2.1
4	C1-S2-C4-C5 178°; S2-C4-C5-C6 -67°; C4-C5-C6-C7 -53°; C5-C6-C7-O8 -1°; C4-C5-C9-C10 47°	2.6

## C[S@](=O)C[C@@H](CC=O)c1ccncc1

conformer	shape	energy above the lowest (kJ/mol)
1	C1-S2-C4-C5 171°; S2-C4-C5-C6 -73°; C4-C5-C6-C7 -70°; C5-C6-C7-O8 -1°; C4-C5-C9-C10 -86°	0.0
2	C1-S2-C4-C5 169°; S2-C4-C5-C6 55°; C4-C5-C6-C7 53°; C5-C6-C7-O8 -4°; C4-C5-C9-C10 -49°	4.5
3	C1-S2-C4-C5 74°; S2-C4-C5-C6 145°; C4-C5-C6-C7 56°; C5-C6-C7-O8 -7°; C4-C5-C9-C10 134°	7.5
4	C1-S2-C4-C5 168°; S2-C4-C5-C6 64°; C4-C5-C6-C7 179°; C5-C6-C7-O8 -133°; C4-C5-C9-C10 -95°	8.1